Bond dissociation enthalpies of O=Cc1ccncc1, calculated (isolated molecules, 298.15 K, from a machine-learned potential, ±0.5 kcal/mol):

bond: radicals formed | bond dissociation enthalpy (kcal/mol)
C-H: O=[C]c1ccncc1 + hydrogen atom ([H]) | 91.4
C-C: formyl radical ([CH]=O) + [c]1ccncc1 | 96.4
C-H: O=Cc1c[c]ncc1 + hydrogen atom ([H]) | 107.6
C-H: O=Cc1[c]cncc1 + hydrogen atom ([H]) | 115.5